Calculated reaction enthalpies from bond strengths (gas phase, 298.15 K, bond dissociation enthalpies in kcal/mol, ±0.5 kcal/mol):

COCCC(=N)OC + chlorine (ClCl) -> hydrogen chloride (Cl) + COC(=N)CCOCCl: ΔH -31.4 kcal/mol
  broken: H-C in COCCC(=N)OC 96.7, Cl-Cl in chlorine (ClCl) 57.8
  formed: H-Cl in hydrogen chloride (Cl) 103.0, C-Cl in COC(=N)CCOCCl 82.9